**Bonds broken and formed, calculated (isolated molecules, 298.15 K, bond dissociation enthalpies in kJ/mol, ±2 kJ/mol)**

COCC(=C=O)CCO + C -> CC(=C=O)CCO + COC; broken C-C in COCC(=C=O)CCO 375.6, C-H in C 438.0; formed C-C in CC(=C=O)CCO 376.3, C-H in COC 402.0; ΔH 813.6 - 778.3 = 35.3 kJ/mol